Computed forces (±0.009 eV/Å), one bond to hydrogen stretched or pressed. Atoms in the order of the SMILES, hydrogens last

| molecule | bond | relaxed length (Å) | length (Å) | force on H, away from its neighbour (eV/Å) | energy above the relaxed shape (eV) |
| --- | --- | --- | --- | --- | --- |
| C/N=C(\CCO)Cc1ccc([N+](=O)[O-])cc1 | C5–H22 | 1.092 | 1.004 | 3.656 | 0.148 |
| C=CO[C@@H](/C=C\[C@@H]1CO1)CF | C5–H16 | 1.083 | 1.192 | -2.778 | 0.167 |
| NC/C=C\CP(=O)(O)O | N1–H11 | 1.013 | 1.316 | -5.277 | 1.101 |